Computed geometry and vibrations (isolated molecules, Å, at the energy minimum)

**CS(=O)(=O)[C@H]1CCC=C[C@@H]1c1ccc(F)cc1, C13H15FO2S**

Harmonic vibrations (cm^-1): 43, 47, 63, 82, 120, 155, 188, 205, 217, 230, 251, 310, 318, 354, 356, 414, 424, 431, 450, 498, 517, 540, 556, 578, 644, 674, 700, 740, 770, 788, 815, 836, 854, 861, 892, 937, 962, 964, 971, 982, 986, 999, 1006, 1035, 1058, 1095, 1100, 1113, 1171, 1178, 1182, 1214, 1218, 1235, 1267, 1274, 1286, 1300, 1321, 1344, 1351, 1360, 1371, 1376, 1381, 1422, 1452, 1458, 1463, 1485, 1506, 1551, 1642, 1657, 1700, 3020, 3033, 3044, 3052, 3062, 3074, 3127, 3156, 3164, 3174, 3177, 3186, 3192, 3214, 3216
Zero-point energy: 161.8 kcal/mol
Entropy at 298.15 K (vibrations below 60 cm^-1 counted as 60): 518.9 J/(mol K)
Rotational constants (GHz): 0.671, 0.316, 0.246

32
CS(=O)(=O)[C@H]1CCC=C[C@@H]1c1ccc(F)cc1
C 1.2201 -0.0733 3.5553
C -0.2474 0.3225 -1.2707
H 3.0967 1.9187 -0.5950
H -0.3945 1.2981 3.8330
C 1.8490 -1.0007 2.7461
O 1.4954 1.5267 -2.8122
H 0.1640 -1.7015 -0.7537
H -2.8979 0.9945 -2.1499
H -3.8212 -1.1783 -0.9604
F 1.7392 0.1924 4.7646
H 1.7963 -1.9659 0.8325
O 2.2003 -0.5654 -1.6725
H -1.3690 0.8065 1.5949
H -2.1367 -1.9047 0.5861
C -2.7951 -0.8660 -1.1103
H 2.7434 -1.4968 3.0924
H -0.7697 0.8472 -3.2985
C -1.8626 -1.2653 -0.2444
H 1.4718 2.5534 -0.2306
H -3.0047 -0.4107 -3.1798
C -2.4926 -0.0103 -2.3034
C -0.9953 0.0650 -2.5779
H 2.0729 1.0842 0.6120
C 0.0689 0.5882 3.1640
C -0.4050 -0.8740 -0.3215
C 0.1523 -0.6125 1.0590
C 2.0799 1.6566 -0.3097
C 1.3043 -1.2651 1.4931
H -0.6331 1.2339 -0.8027
C -0.4621 0.3064 1.9113
H -0.6466 -0.8813 -2.9970
S 1.4786 0.6775 -1.6540

**C[S@](=O)[C@H]1C=CCCC1, C7H12OS**

Harmonic vibrations (cm^-1): 64, 75, 162, 210, 253, 270, 279, 324, 360, 433, 452, 539, 643, 699, 740, 781, 853, 888, 910, 936, 950, 974, 1008, 1016, 1062, 1084, 1109, 1112, 1156, 1202, 1223, 1264, 1289, 1327, 1339, 1374, 1382, 1387, 1426, 1457, 1472, 1484, 1495, 1502, 1699, 3016, 3020, 3022, 3037, 3044, 3071, 3091, 3093, 3151, 3159, 3164, 3187
Zero-point energy: 112.5 kcal/mol
Entropy at 298.15 K (vibrations below 60 cm^-1 counted as 60): 399.4 J/(mol K)
Rotational constants (GHz): 2.886, 0.931, 0.751

21
C[S@](=O)[C@H]1C=CCCC1
H 0.2546 0.9295 3.1497
H -2.0272 -0.4366 -2.4717
C -0.6415 0.1049 -0.0964
H 1.1048 -1.1340 -0.2831
H -1.1551 0.8731 -0.6843
S -1.6678 -1.3906 -0.3194
H 2.2968 1.6379 1.9583
C 1.7356 0.8984 0.0086
H 2.3236 -0.1035 1.8272
C 0.3774 0.7235 2.0937
C -1.6609 -1.3982 -2.1162
C 0.7828 -0.1327 -0.5876
O -3.0468 -1.0179 0.0795
H 2.7358 0.7637 -0.4031
H 1.4005 1.8991 -0.2741
H -0.6613 -1.6079 -2.4905
H -1.6887 0.4423 1.8125
C 1.7650 0.7884 1.5268
H -2.3423 -2.1900 -2.4164
C -0.7042 0.4457 1.3626
H 0.8188 -0.0952 -1.6759

**C[S@](=O)[C@H]1C=CCC[C@H]1C1CCC1, C11H18OS**

Harmonic vibrations (cm^-1): 45, 67, 95, 102, 120, 161, 183, 224, 232, 269, 287, 330, 365, 377, 435, 460, 492, 581, 618, 656, 702, 739, 753, 790, 817, 867, 904, 912, 940, 946, 954, 961, 968, 986, 997, 1003, 1044, 1061, 1076, 1103, 1119, 1134, 1168, 1181, 1202, 1219, 1225, 1254, 1258, 1265, 1275, 1277, 1294, 1307, 1324, 1327, 1350, 1379, 1398, 1416, 1429, 1455, 1478, 1479, 1482, 1489, 1500, 1516, 1696, 2979, 3011, 3019, 3038, 3043, 3045, 3046, 3051, 3066, 3070, 3104, 3109, 3115, 3132, 3150, 3153, 3160, 3179
Zero-point energy: 170.1 kcal/mol
Entropy at 298.15 K (vibrations below 60 cm^-1 counted as 60): 478.4 J/(mol K)
Rotational constants (GHz): 0.954, 0.582, 0.437

31
C[S@](=O)[C@H]1C=CCC[C@H]1C1CCC1
H 1.1743 1.1283 0.0015
H 3.1946 -0.3047 1.0563
C -0.3802 0.1579 1.0506
C 0.5771 0.2189 -0.1500
H -2.8300 0.1672 2.4910
O -1.2188 -2.3941 0.6355
H 0.9352 -1.8919 -0.2208
C -2.5989 -0.8762 2.2804
H -1.1562 1.0943 -3.8357
C -1.0426 1.5971 -1.7101
H 1.0623 0.0363 -3.3787
C -0.5135 1.6552 -3.1596
H 2.8238 -1.9995 1.2479
C 2.3653 -1.0167 1.1262
H -3.5179 -1.4489 2.1870
C 1.5652 -0.6865 2.3484
H -0.9151 1.1105 1.1358
C 0.6948 0.8071 -2.7052
H -0.1580 0.0727 3.2534
C -0.1368 0.3657 -1.4777
C 0.3397 -0.1561 2.3200
H 2.1756 -0.9260 -1.0202
H -0.6860 2.4497 -1.1283
H -2.1136 1.4809 -1.5559
H -0.3147 2.6341 -3.5890
S -1.7605 -1.0141 0.6971
H 2.0316 -0.8631 3.3107
H 1.5288 1.4396 -2.3959
C 1.5256 -0.9787 -0.1448
H -0.6829 -0.5496 -1.7219
H -1.9679 -1.3095 3.0523

**C[S@](=O)[C@H]1C=CCC[C@@H]1C1CCC1, C11H18OS**

Harmonic vibrations (cm^-1): 42, 63, 77, 110, 126, 163, 181, 222, 232, 262, 285, 346, 367, 383, 414, 469, 527, 587, 633, 671, 699, 755, 766, 792, 815, 854, 905, 908, 937, 939, 946, 962, 967, 978, 991, 1000, 1040, 1059, 1076, 1108, 1119, 1128, 1159, 1167, 1201, 1213, 1224, 1253, 1258, 1265, 1272, 1274, 1294, 1315, 1327, 1336, 1349, 1383, 1390, 1417, 1434, 1454, 1478, 1480, 1482, 1490, 1500, 1517, 1696, 2999, 3011, 3015, 3043, 3045, 3047, 3049, 3054, 3068, 3068, 3108, 3111, 3113, 3131, 3150, 3153, 3160, 3178
Zero-point energy: 170.2 kcal/mol
Entropy at 298.15 K (vibrations below 60 cm^-1 counted as 60): 479.4 J/(mol K)
Rotational constants (GHz): 1.131, 0.484, 0.420

31
C[S@](=O)[C@H]1C=CCC[C@@H]1C1CCC1
H -0.8515 3.8705 -2.7506
C 0.2137 0.3280 0.5790
H -0.1199 2.3344 -3.2739
H -2.6689 -1.2539 0.5433
H 2.0919 -0.1012 1.5394
H -1.4046 0.6359 -0.8192
H -0.0400 -0.6550 3.1200
C -1.9719 -0.9494 1.3217
C -0.3165 0.7674 -0.7919
H -2.2394 -1.8135 3.4004
C 1.7385 0.2017 0.5522
H 2.0894 -1.8255 -0.1437
H 0.5600 -2.2387 2.5872
H -1.7915 -2.9707 2.1349
C 0.3281 0.0376 -1.9229
C -0.2128 -1.4879 2.4364
H -1.8033 2.3669 -2.6377
H -2.2695 0.0272 1.7083
H -0.2482 -1.7572 0.2787
H -0.0593 1.0931 1.3157
H 3.2762 -0.6679 -0.6828
S -0.1553 2.5963 -0.9083
C -1.6887 -1.9405 2.4717
O 1.2820 2.9531 -0.9853
C -0.8061 2.7996 -2.5705
C -0.4585 -0.9657 1.0021
H 2.1645 1.1789 0.3294
H -0.1647 0.0658 -2.8862
H 1.8558 -1.1773 -2.6556
C 2.2080 -0.7968 -0.5005
C 1.4624 -0.6553 -1.7911

**C[S@](=O)[C@@H]1C=CCC[C@H]1C1CCC1, C11H18OS**

Harmonic vibrations (cm^-1): 46, 56, 75, 107, 128, 162, 166, 213, 258, 260, 291, 329, 359, 389, 422, 431, 528, 582, 637, 677, 698, 754, 785, 792, 825, 859, 901, 908, 937, 941, 949, 960, 962, 980, 991, 1000, 1040, 1059, 1073, 1102, 1120, 1125, 1156, 1167, 1203, 1210, 1225, 1253, 1259, 1266, 1269, 1275, 1295, 1324, 1329, 1338, 1352, 1381, 1386, 1422, 1433, 1458, 1474, 1481, 1483, 1490, 1498, 1517, 1691, 3016, 3030, 3033, 3039, 3043, 3047, 3049, 3055, 3067, 3068, 3085, 3109, 3112, 3131, 3149, 3154, 3159, 3177
Zero-point energy: 170.2 kcal/mol
Entropy at 298.15 K (vibrations below 60 cm^-1 counted as 60): 481.0 J/(mol K)
Rotational constants (GHz): 1.012, 0.518, 0.420

31
C[S@](=O)[C@@H]1C=CCC[C@H]1C1CCC1
H 0.0276 -0.4162 2.9018
S 2.3709 0.3482 -1.3418
O 2.8737 1.5009 -0.5533
C -0.5909 -1.7872 -1.6404
H -1.6687 1.4693 -1.4201
C -1.5347 -0.6430 -1.8519
C 3.5738 -0.9672 -1.1164
C -2.0237 1.3694 1.4009
H 0.3819 1.6052 -0.0350
C -0.3403 0.4780 2.4024
H 4.4963 -0.6143 -1.5700
H 0.4475 1.2329 2.3930
C -1.6852 1.0708 2.8774
H -2.3362 0.2981 3.2833
C -0.8994 0.7006 -1.5078
H 3.7210 -1.1279 -0.0494
C 0.5554 -1.6860 -0.9597
H 1.4943 -0.5790 0.6282
C -0.0894 0.6339 -0.2128
H 1.1716 -2.5662 -0.8262
H -0.8806 -2.7542 -2.0344
H -1.6541 1.9085 3.5698
H 3.2375 -1.8734 -1.6151
H -1.8808 -0.6409 -2.8869
H -0.2393 1.0035 -2.3237
H -3.0488 1.2186 1.0672
C 1.0251 -0.4052 -0.3453
C -0.9585 0.3255 0.9925
H -2.4275 -0.8135 -1.2416
H -1.4189 -0.6612 0.8976
H -1.6997 2.3721 1.1179

**C[S@](=O)[C@@H]1C=CCC[C@@H]1C1CCC1, C11H18OS**

Harmonic vibrations (cm^-1): 45, 80, 100, 106, 123, 172, 176, 232, 244, 264, 295, 314, 360, 389, 430, 441, 494, 570, 631, 667, 698, 742, 773, 790, 821, 871, 905, 913, 939, 949, 949, 959, 969, 980, 998, 1005, 1044, 1058, 1074, 1099, 1115, 1131, 1165, 1183, 1200, 1208, 1224, 1249, 1257, 1259, 1272, 1275, 1288, 1310, 1324, 1328, 1347, 1379, 1390, 1419, 1427, 1461, 1472, 1480, 1483, 1489, 1500, 1517, 1692, 2980, 3016, 3035, 3037, 3039, 3041, 3044, 3064, 3067, 3069, 3086, 3107, 3125, 3138, 3149, 3156, 3164, 3181
Zero-point energy: 170.1 kcal/mol
Entropy at 298.15 K (vibrations below 60 cm^-1 counted as 60): 475.7 J/(mol K)
Rotational constants (GHz): 0.919, 0.614, 0.418

31
C[S@](=O)[C@@H]1C=CCC[C@@H]1C1CCC1
C 1.6878 0.8137 2.2352
H 3.7304 0.3671 -2.3459
H -0.7476 -1.4462 -1.0827
H -3.0165 -0.5191 0.7439
H 0.0515 0.1036 3.3703
C 3.1718 0.8142 -1.5273
H -3.2496 -1.4305 -2.1741
C 0.1121 -1.0029 1.5167
H -2.1568 1.2549 -1.1842
H 2.3283 1.2710 2.9801
H -0.7339 -1.5907 1.8754
H 1.3809 -1.0213 3.2715
H -1.5260 0.3407 -2.5750
C 0.8004 -0.3065 2.6851
C -2.6584 -1.1291 -0.0881
H 0.8052 -1.7012 1.0407
O 1.0707 -0.3699 -2.5264
C 1.7011 1.3017 0.9908
C -1.9840 0.2569 -1.5937
C -3.2360 -0.6339 -1.4325
C -0.3690 0.0033 0.4741
S 1.8023 -0.3137 -1.2353
H -2.7772 -2.1807 0.1655
H 2.3563 2.1298 0.7548
H -0.9692 0.7642 0.9913
H 3.8001 0.8965 -0.6444
H 0.4928 1.5673 -0.7706
C -1.2681 -0.6410 -0.5613
H -4.2087 -0.1479 -1.4156
H 2.7792 1.7827 -1.8332
C 0.8300 0.7670 -0.1048